**Enthalpies of homolysis of c1cc(NCC2CCCC2)ncn1 (calculated, isolated molecules, 298.15 K, ±0.02 eV)**

| bond | radicals formed | enthalpy of homolysis (eV) |
| --- | --- | --- |
| C-N | [c]1ccncn1 + [NH]CC1CCCC1 | 4.526 |
| C-N | [NH]c1ccncn1 + [CH2]C1CCCC1 | 3.609 |
| C-C | [CH2]Nc1ccncn1 + [CH]1CCCC1 | 3.380 |
| C-H | [c]1cc(NCC2CCCC2)ncn1 + [H] | 4.649 |
| C-H | [c]1cncnc1NCC1CCCC1 + [H] | 4.925 |
| N-H | c1cc([N]CC2CCCC2)ncn1 + [H] | 4.202 |
| C-H | [CH](Nc1ccncn1)C1CCCC1 + [H] | 3.963 |
| C-H | c1cc(NC[C]2CCCC2)ncn1 + [H] | 4.128 |
| C-H | [CH]1CCCC1CNc1ccncn1 + [H] | 4.171 |
| C-H | [CH]1CCC(CNc2ccncn2)C1 + [H] | 4.166 |
| C-H | [c]1nccc(NCC2CCCC2)n1 + [H] | 4.673 |